Bond lengths and angles (computed, gas phase, atoms numbered as in the SMILES, hydrogens last)

NC(=O)/N=C/C=C\c1ccc(N)cc1

bond: length (Å)
N1-C2: 1.351
C2=O3: 1.214
C2-N4: 1.434
N4=C5: 1.284
C5-C6: 1.447
C6=C7: 1.350
C7-C8: 1.462
C8:C9: 1.400
C9:C10: 1.385
C10:C11: 1.397
C11-N12: 1.391
C11:C13: 1.398
C13:C14: 1.384
C14:C8: 1.400
N1-H15: 1.001
N1-H16: 1.001
C5-H17: 1.089
C6-H18: 1.082
C7-H19: 1.085
C9-H20: 1.081
C10-H21: 1.082
N12-H22: 1.006
N12-H23: 1.006
C13-H24: 1.082
C14-H25: 1.082

angle: value (degrees)
N1-C2-O3: 124.0
N1-C2-N4: 110.0
O3-C2-N4: 126.0
C2-N4-C5: 113.4
N4-C5-C6: 120.6
C5-C6-C7: 125.0
C6-C7-C8: 128.3
C7-C8-C9: 123.4
C7-C8-C14: 119.0
C9-C8-C14: 117.6
C8-C9-C10: 121.2
C9-C10-C11: 120.7
C10-C11-N12: 120.6
C10-C11-C13: 118.6

N/C=C/C=N\C(N)=O

bond: length (Å)
N1-C2: 1.364
C2=C3: 1.350
C3-C4: 1.438
C4=N5: 1.286
N5-C6: 1.412
C6-N7: 1.361
C6=O8: 1.216
N1-H9: 1.002
N1-H10: 1.004
C2-H11: 1.084
C3-H12: 1.080
C4-H13: 1.090
N7-H14: 1.002
N7-H15: 1.002

angle: value (degrees)
N1-C2-C3: 125.7
C2-C3-C4: 118.5
C3-C4-N5: 129.7
C4-N5-C6: 118.6
N5-C6-N7: 110.9
N5-C6-O8: 126.0
N7-C6-O8: 123.1

N/C=C/C=N\C1CC1

bond: length (Å)
N1-C2: 1.377
C2=C3: 1.346
C3-C4: 1.453
C4=N5: 1.280
N5-C6: 1.421
C6-C7: 1.506
C7-C8: 1.499
C8-C6: 1.506
N1-H9: 1.004
N1-H10: 1.005
C2-H11: 1.083
C3-H12: 1.081
C4-H13: 1.090
C6-H14: 1.083
C7-H15: 1.078
C7-H16: 1.079
C8-H17: 1.079
C8-H18: 1.078

angle: value (degrees)
N1-C2-C3: 126.0
C2-C3-C4: 119.6
C3-C4-N5: 129.9
C4-N5-C6: 120.3
N5-C6-C7: 115.3
N5-C6-C8: 115.6
C7-C6-C8: 59.7
C6-C7-C8: 60.1
C7-C8-C6: 60.2

N/C=C\C=N/C1CC1

bond: length (Å)
N1-C2: 1.379
C2=C3: 1.349
C3-C4: 1.453
C4=N5: 1.283
N5-C6: 1.420
C6-C7: 1.506
C7-C8: 1.498
C8-C6: 1.506
N1-H9: 1.003
N1-H10: 1.004
C2-H11: 1.082
C3-H12: 1.078
C4-H13: 1.089
C6-H14: 1.082
C7-H15: 1.079
C7-H16: 1.078
C8-H17: 1.078
C8-H18: 1.079

angle: value (degrees)
N1-C2-C3: 127.1
C2-C3-C4: 123.2
C3-C4-N5: 129.4
C4-N5-C6: 120.2
N5-C6-C7: 115.3
N5-C6-C8: 115.1
C7-C6-C8: 59.6
C6-C7-C8: 60.2
C7-C8-C6: 60.2

N/C=C\C=N\C1CC1

bond: length (Å)
N1-C2: 1.351
C2=C3: 1.359
C3-C4: 1.438
C4=N5: 1.289
N5-C6: 1.423
C6-C7: 1.503
C7-C8: 1.502
C8-C6: 1.503
N1-H9: 0.999
N1-H10: 1.012
C2-H11: 1.082
C3-H12: 1.078
C4-H13: 1.095
C6-H14: 1.086
C7-H15: 1.079
C7-H16: 1.079
C8-H17: 1.079
C8-H18: 1.079

angle: value (degrees)
N1-C2-C3: 124.6
C2-C3-C4: 123.7
C3-C4-N5: 123.8
C4-N5-C6: 116.8
N5-C6-C7: 117.1
N5-C6-C8: 117.1
C7-C6-C8: 59.9
C6-C7-C8: 60.0
C7-C8-C6: 60.0

N/C=C/C=N/[C@@H]1CO1

bond: length (Å)
N1-C2: 1.376
C2=C3: 1.346
C3-C4: 1.442
C4=N5: 1.280
N5-C6: 1.416
C6-C7: 1.459
C7-O8: 1.437
O8-C6: 1.430
N1-H9: 1.005
N1-H10: 1.003
C2-H11: 1.083
C3-H12: 1.083
C4-H13: 1.093
C6-H14: 1.083
C7-H15: 1.082
C7-H16: 1.083

angle: value (degrees)
N1-C2-C3: 125.8
C2-C3-C4: 120.5
C3-C4-N5: 121.8
C4-N5-C6: 117.4
N5-C6-C7: 121.4
N5-C6-O8: 120.3
C7-C6-O8: 59.6
C6-C7-O8: 59.2
C7-O8-C6: 61.2